Conformers (computed, isolated molecules, atoms numbered as in the SMILES, hydrogens last, machine-learned potential, ±0.4 kJ/mol):

C[Si](C)(C)[C@]12CCCC[C@@H]1CCCN2

conformer: shape, ΔE (kJ/mol)
1: C1-Si2-C5-C6 86°; Si2 on C5 axial; N14 on C5 equatorial; C11 on C10 equatorial; Si2 on C5 axial; C6 on C5 equatorial; C9 on C10 equatorial, 0.00
2: C1-Si2-C5-C6 -37°; Si2 on C5 axial; N14 on C5 equatorial; C11 on C10 equatorial; Si2 on C5 axial; C6 on C5 equatorial; C9 on C10 equatorial, 5.05
3: C1-Si2-C5-C6 80°, 22.99

CC(C)[C@H](C)CCS

1: C1-C2-C4-C5 -61°; C2-C4-C6-C7 -53°; C4-C6-C7-S8 -62°; C6-C7-S8-H24 70°, 0.00
2: C1-C2-C4-C5 -60°; C2-C4-C6-C7 -52°; C4-C6-C7-S8 -57°; C6-C7-S8-H24 -61°, 0.46
3: C1-C2-C4-C5 -67°; C2-C4-C6-C7 -173°; C4-C6-C7-S8 63°; C6-C7-S8-H24 -71°, 0.92
4: C1-C2-C4-C5 58°; C2-C4-C6-C7 -168°; C4-C6-C7-S8 177°; C6-C7-S8-H24 -61°, 1.15
5: C1-C2-C4-C5 65°; C2-C4-C6-C7 -56°; C4-C6-C7-S8 -172°; C6-C7-S8-H24 -64°, 1.52

C=CC[C@H](OC(C)=O)c1ccc(F)cc1

1: C1-C2-C3-C4 -119°; C2-C3-C4-O5 -64°; C3-C4-O5-C6 159°; C4-O5-C6-C7 177°; C3-C4-C9-C10 -120°, 0.00
2: C1-C2-C3-C4 113°; C2-C3-C4-O5 180°; C3-C4-O5-C6 84°; C4-O5-C6-C7 180°; C3-C4-C9-C10 -108°, 0.50
3: C1-C2-C3-C4 -117°; C2-C3-C4-O5 -173°; C3-C4-O5-C6 158°; C4-O5-C6-C7 176°; C3-C4-C9-C10 -119°, 0.50
4: C1-C2-C3-C4 117°; C2-C3-C4-O5 -61°; C3-C4-O5-C6 100°; C4-O5-C6-C7 -175°; C3-C4-C9-C10 77°, 0.58
5: C1-C2-C3-C4 -115°; C2-C3-C4-O5 58°; C3-C4-O5-C6 79°; C4-O5-C6-C7 -178°; C3-C4-C9-C10 -83°, 1.62

C(/C=C\C1CC1)=C/C1CCC1

1: C7-C1-C2-C3 -53°; C2-C3-C4-C5 -153°; C1-C7-C8-C9 -130°, 0.00
2: C7-C1-C2-C3 180°; C2-C3-C4-C5 -55°; C1-C7-C8-C9 -129°, 1.94
3: C7-C1-C2-C3 -177°; C2-C3-C4-C5 -37°; C1-C7-C8-C9 -129°, 8.04
4: C7-C1-C2-C3 -179°; C2-C3-C4-C5 -146°; C1-C7-C8-C9 -81°, 9.81
5: C7-C1-C2-C3 179°; C2-C3-C4-C5 147°; C1-C7-C8-C9 -179°, 9.87

C(=C/C1CC1)/C=C/C1CCC1

1: C1-C2-C3-C4 145°; C2-C1-C6-C7 180°; C6-C7-C8-C9 -127°, 0.00
2: C1-C2-C3-C4 -146°; C2-C1-C6-C7 -179°; C6-C7-C8-C9 -130°, 4.55
3: C1-C2-C3-C4 -125°; C2-C1-C6-C7 179°; C6-C7-C8-C9 -129°, 7.08
4: C1-C2-C3-C4 -145°; C2-C1-C6-C7 -178°; C6-C7-C8-C9 -54°, 15.26
5: C1-C2-C3-C4 -36°; C2-C1-C6-C7 180°; C6-C7-C8-C9 -53°, 20.28

C(=C/C1CCC1)/C=C/C1CC1

1: C1-C2-C3-C4 -129°; C2-C1-C7-C8 -179°; C7-C8-C9-C10 -86°, 0.00
2: C1-C2-C3-C4 131°; C2-C1-C7-C8 179°; C7-C8-C9-C10 89°, 4.77
3: C1-C2-C3-C4 80°; C2-C1-C7-C8 -177°; C7-C8-C9-C10 -36°, 4.82
4: C1-C2-C3-C4 -147°; C2-C1-C7-C8 -40°; C7-C8-C9-C10 -147°, 5.70